Computed conformers (gas phase, atoms numbered as in the SMILES, hydrogens last, machine-learned potential, ±0.004 eV)

**CN(C)CS(=O)(=O)NCC1CC1**

| conformer | shape | energy above the lowest (eV) |
| --- | --- | --- |
| 1 | C1-N2-C4-S5 -86°; N2-C4-S5-O6 -169°; C4-S5-N8-C9 -64°; S5-N8-C9-C10 -171°; N8-C9-C10-C11 -151° | 0.000 |
| 2 | C1-N2-C4-S5 -70°; N2-C4-S5-O6 -71°; C4-S5-N8-C9 -102°; S5-N8-C9-C10 -82°; N8-C9-C10-C11 -149° | 0.034 |
| 3 | C1-N2-C4-S5 -71°; N2-C4-S5-O6 36°; C4-S5-N8-C9 -92°; S5-N8-C9-C10 -177°; N8-C9-C10-C11 152° | 0.056 |
| 4 | C1-N2-C4-S5 62°; N2-C4-S5-O6 171°; C4-S5-N8-C9 -64°; S5-N8-C9-C10 -165°; N8-C9-C10-C11 -150° | 0.065 |
| 5 | C1-N2-C4-S5 -69°; N2-C4-S5-O6 62°; C4-S5-N8-C9 -71°; S5-N8-C9-C10 -158°; N8-C9-C10-C11 -153° | 0.078 |

**CN(C)CS(=O)(=O)NCC=O**

| conformer | shape | energy above the lowest (eV) |
| --- | --- | --- |
| 1 | C1-N2-C4-S5 -85°; N2-C4-S5-O6 51°; C4-S5-N8-C9 68°; S5-N8-C9-C10 -98°; N8-C9-C10-O11 -14° | 0.000 |
| 2 | C1-N2-C4-S5 -88°; N2-C4-S5-O6 57°; C4-S5-N8-C9 -74°; S5-N8-C9-C10 157°; N8-C9-C10-O11 -7° | 0.107 |
| 3 | C1-N2-C4-S5 -64°; N2-C4-S5-O6 72°; C4-S5-N8-C9 102°; S5-N8-C9-C10 140°; N8-C9-C10-O11 -2° | 0.108 |
| 4 | C1-N2-C4-S5 -69°; N2-C4-S5-O6 63°; C4-S5-N8-C9 72°; S5-N8-C9-C10 -99°; N8-C9-C10-O11 0° | 0.123 |